Conformers of O=C(N[C@H]1CC[C@H](OC(F)(F)F)CC1)[C@@H]1CN[C@@H]2CC[C@@H]21 (computed, gas phase, atoms numbered as in the SMILES, hydrogens last, machine-learned potential, ±0.004 eV):

conformer,shape,energy above the lowest (eV)
1,O1-C2-N3-C4 0°; C2-N3-C4-C5 160°; C6-C7-O8-C9 128°; C7-O8-C9-F10 178°; O1-C2-C15-C16 36°; N3 on C4 equatorial; O8 on C7 equatorial,0.000
2,O1-C2-N3-C4 6°; C2-N3-C4-C5 74°; C6-C7-O8-C9 107°; C7-O8-C9-F10 -178°; O1-C2-C15-C16 4°; N3 on C4 equatorial; O8 on C7 equatorial,0.001
3,O1-C2-N3-C4 -3°; C2-N3-C4-C5 154°; C6-C7-O8-C9 109°; C7-O8-C9-F10 63°; O1-C2-C15-C16 -7°; N3 on C4 equatorial; O8 on C7 equatorial,0.022
4,O1-C2-N3-C4 1°; C2-N3-C4-C5 80°; C6-C7-O8-C9 129°; C7-O8-C9-F10 57°; O1-C2-C15-C16 -173°; N3 on C4 equatorial; O8 on C7 equatorial,0.062
5,O1-C2-N3-C4 3°; C2-N3-C4-C5 75°; C6-C7-O8-C9 64°; C7-O8-C9-F10 42°; O1-C2-C15-C16 148°; N3 on C4 equatorial; O8 on C7 equatorial,0.100